Calculated reaction enthalpies from bond strengths (gas phase, 298.15 K, bond dissociation enthalpies in kJ/mol, machine-learned potential, ±2 kJ/mol):

Cc1cccnn1 + C (methane) → CC (ethane) + c1ccnnc1: ΔH 31 kJ/mol
  broken: C-C in Cc1cccnn1 425, C-H in C (methane) 438
  formed: C-C in CC (ethane) 377, C-H in c1ccnnc1 455

Cc1cncn1C(F)F + Cl (hydrogen chloride) → FC(F)n1cncc1Cl + C (methane): ΔH 46 kJ/mol
  broken: C-C in Cc1cncn1C(F)F 474, Cl-H in Cl (hydrogen chloride) 431
  formed: C-Cl in FC(F)n1cncc1Cl 421, C-H in C (methane) 438

Fc1ccc(Cl)o1 + S (hydrogen sulfide) → Fc1ccc(S)o1 + Cl (hydrogen chloride): ΔH -29 kJ/mol
  broken: C-Cl in Fc1ccc(Cl)o1 424, S-H in S (hydrogen sulfide) 380
  formed: C-S in Fc1ccc(S)o1 402, Cl-H in Cl (hydrogen chloride) 431

Cc1ccc(O)c(C)c1 + F (hydrogen fluoride) → CF (fluoromethane) + Cc1ccc(O)cc1: ΔH 72 kJ/mol
  broken: C-C in Cc1ccc(O)c(C)c1 436, F-H in F (hydrogen fluoride) 570
  formed: C-F in CF (fluoromethane) 461, C-H in Cc1ccc(O)cc1 473

Oc1ccc(F)nn1 + C (methane) → Cc1ccc(F)nn1 + O (water): ΔH -4 kJ/mol
  broken: C-O in Oc1ccc(F)nn1 485, C-H in C (methane) 438
  formed: C-C in Cc1ccc(F)nn1 431, O-H in O (water) 496

O=CCC(=O)OCS + Cl (hydrogen chloride) → O=CCCl + O=COCS: ΔH 58 kJ/mol
  broken: C-C in O=CCC(=O)OCS 356, Cl-H in Cl (hydrogen chloride) 431
  formed: C-Cl in O=CCCl 312, C-H in O=COCS 417